Enthalpies of homolysis (computed, isolated molecules, 298.15 K, machine-learned potential, ±1.9 kJ/mol)

**CC(CO)CCCO**

bond: radicals formed; enthalpy of homolysis (kJ/mol)
C-C: [CH3] + OC[CH]CCCO; 364
C-C: C[CH]CCCO + [CH2]O; 356
C-O: [CH2]C(C)CCCO + [OH]; 396
C-C: C[CH]CO + [CH2]CCO; 369
C-C: [CH2]C(C)CO + [CH2]CO; 373
C-C: [CH2]CC(C)CO + [CH2]O; 363
C-O: [CH2]CCC(C)CO + [OH]; 396
C-H: [CH2]C(CO)CCCO + [H]; 423
C-H: C[C](CO)CCCO + [H]; 399
C-H: CC([CH]O)CCCO + [H]; 387
O-H: CC(C[O])CCCO + [H]; 439
C-H: CC([CH]CCO)CO + [H]; 400
C-H: CC(CO)C[CH]CO + [H]; 404
C-H: CC(CO)CC[CH]O + [H]; 401
O-H: CC(CO)CCC[O] + [H]; 440

**CC(CO)CCF**

C-C: [CH3] + OC[CH]CCF; 369
C-C: C[CH]CCF + [CH2]O; 358
C-O: [CH2]C(C)CCF + [OH]; 397
C-C: C[CH]CO + [CH2]CF; 374
C-C: [CH2]C(C)CO + [CH2]F; 386
C-F: [CH2]CC(C)CO + [F]; 476
C-H: [CH2]C(CO)CCF + [H]; 424
C-H: C[C](CO)CCF + [H]; 402
C-H: CC([CH]O)CCF + [H]; 398
O-H: CC(C[O])CCF + [H]; 439
C-H: CC([CH]CF)CO + [H]; 411
C-H: CC(CO)C[CH]F + [H]; 417

**CC(CO)CCN(C)C**

C-C: [CH3] + CN(C)CC[CH]CO; 368
C-C: C[CH]CCN(C)C + [CH2]O; 371
C-O: [CH2]C(C)CCN(C)C + [OH]; 410
C-C: C[CH]CO + [CH2]CN(C)C; 382
C-C: [CH2]C(C)CO + [CH2]N(C)C; 352
C-N: [CH2]CC(C)CO + C[N]C; 347
C-N: C[N]CCC(C)CO + [CH3]; 334
C-H: [CH2]C(CO)CCN(C)C + [H]; 425
C-H: C[C](CO)CCN(C)C + [H]; 401
C-H: CC([CH]O)CCN(C)C + [H]; 393
O-H: CC(C[O])CCN(C)C + [H]; 452
C-H: CC([CH]CN(C)C)CO + [H]; 408
C-H: CC(CO)C[CH]N(C)C + [H]; 391
C-H: [CH2]N(C)CCC(C)CO + [H]; 396

**CC(CO)CC[N+](=O)[O-]**

C-C: [CH3] + O=[N+]([O-])CC[CH]CO; 370
C-C: C[CH]CC[N+](=O)[O-] + [CH2]O; 360
C-O: [CH2]C(C)CC[N+](=O)[O-] + [OH]; 398
C-C: C[CH]CO + [CH2]C[N+](=O)[O-]; 379
C-C: [CH2]C(C)CO + [CH2][N+](=O)[O-]; 383
C-H: [CH2]C(CO)CC[N+](=O)[O-] + [H]; 428
C-H: C[C](CO)CC[N+](=O)[O-] + [H]; 405
C-H: CC([CH]O)CC[N+](=O)[O-] + [H]; 399
O-H: CC(C[O])CC[N+](=O)[O-] + [H]; 440
C-H: CC([CH]C[N+](=O)[O-])CO + [H]; 413
C-H: CC(CO)C[CH][N+](=O)[O-] + [H]; 400
C-N: [CH2]CC(C)CO + O=[N+][O-]; 265

**CC(Cl)CCBr**

C-C: [CH3] + Cl[CH]CCBr; 375
C-Cl: C[CH]CCBr + [Cl]; 360
C-C: C[CH]Cl + [CH2]CBr; 362
C-C: [CH2]C(C)Cl + [CH2]Br; 377
C-Br: [CH2]CC(C)Cl + [Br]; 300
C-H: [CH2]C(Cl)CCBr + [H]; 426
C-H: C[C](Cl)CCBr + [H]; 407
C-H: CC(Cl)[CH]CBr + [H]; 407
C-H: CC(Cl)C[CH]Br + [H]; 415

**CC(Cl)CCC(=O)O**

C-C: [CH3] + O=C(O)CC[CH]Cl; 374
C-Cl: C[CH]CCC(=O)O + [Cl]; 362
C-C: C[CH]Cl + [CH2]CC(=O)O; 373
C-C: [CH2]C(C)Cl + [CH2]C(=O)O; 364
C-C: [CH2]CC(C)Cl + O=[C]O; 394
C-O: CC(Cl)CC[C]=O + [OH]; 460
C-H: [CH2]C(Cl)CCC(=O)O + [H]; 426
C-H: C[C](Cl)CCC(=O)O + [H]; 408
C-H: CC(Cl)[CH]CC(=O)O + [H]; 418
C-H: CC(Cl)C[CH]C(=O)O + [H]; 398
O-H: CC(Cl)CCC([O])=O + [H]; 462